# Computed tautomeric equilibria (isolated molecules, 298.15 K, from a machine-learned potential, ±0.018 eV)

tautomer A,tautomer B,ΔH (A to B) (eV),ΔG (A to B) (eV)
S=c1cccc(Br)[nH]1,Sc1cccc(Br)n1,-0.194,-0.210
C=C(O)CN1CCN=N1,CC(=O)CN1CCN=N1,-0.424,-0.461
CC(O)=CN1CCN=N1,CC(=O)CN1CCN=N1,-0.264,-0.296